# Reaction energies, computed (isolated molecules, 298.15 K, ±0.5 kcal/mol)

reaction,type,reaction enthalpy (kcal/mol)
CC(CC#N)CC(=O)O + CN → CNC(=O)CC(C)CC#N + O,condensation of the acid with methylamine,-7.4
C=NCNC(C)=O + O → C=NCN + CC(=O)O,hydrolysis of the C(=O)-N bond,4.3
NCc1nnco1 + C → CN + Cc1nnco1,exchange of groups with methane,3.1